## Heats of reaction, computed (gas phase, 298.15 K, from a machine-learned potential, ±0.6 kcal/mol)

{"reaction": "ClCOc1ncc(Br)cn1 + Cl → COc1ncc(Br)cn1 + ClCl", "reaction_enthalpy_kcal_per_mol": 28.7, "delta_g_kcal_per_mol": 28.0}
{"reaction": "COc1ncc(Br)c(Cl)n1 + Cl → COc1ncc(Br)cn1 + ClCl", "reaction_enthalpy_kcal_per_mol": 29.3, "delta_g_kcal_per_mol": 28.7}
{"reaction": "COc1ncc(Cl)cn1 + Br → COc1ncc(Br)cn1 + Cl", "reaction_enthalpy_kcal_per_mol": -1.4, "delta_g_kcal_per_mol": -1.4}
{"reaction": "COc1ncc(Br)c([N+](=O)[O-])n1 + O → COc1ncc(Br)cn1 + O[N+](=O)[O-]", "reaction_enthalpy_kcal_per_mol": 22.5, "delta_g_kcal_per_mol": 21.4}
{"reaction": "N=COC(C(N)=O)C1CC=CCC1 → C=CC(OC=N)C(N)=O + C=CC=C", "reaction_enthalpy_kcal_per_mol": 41.8, "delta_g_kcal_per_mol": 26.8}
{"reaction": "N=COC(C(N)=O)C(Br)CBr → C=CC(OC=N)C(N)=O + BrBr", "reaction_enthalpy_kcal_per_mol": 29.7, "delta_g_kcal_per_mol": 18.3}
{"reaction": "N=COC(CCBr)C(N)=O → C=CC(OC=N)C(N)=O + Br", "reaction_enthalpy_kcal_per_mol": 19.9, "delta_g_kcal_per_mol": 8.8}
{"reaction": "C=CC(OC=N)C(=O)O + N → C=CC(OC=N)C(N)=O + O", "reaction_enthalpy_kcal_per_mol": -2.3, "delta_g_kcal_per_mol": -2.3}
{"reaction": "N=COC(CCCl)C(N)=O → C=CC(OC=N)C(N)=O + Cl", "reaction_enthalpy_kcal_per_mol": 17.7, "delta_g_kcal_per_mol": 6.8}
{"reaction": "C=CC + N=COCC(N)=O → C=CC(OC=N)C(N)=O + C", "reaction_enthalpy_kcal_per_mol": -3.3, "delta_g_kcal_per_mol": -0.4}
{"reaction": "N=COC(CCO)C(N)=O → C=CC(OC=N)C(N)=O + O", "reaction_enthalpy_kcal_per_mol": 12.5, "delta_g_kcal_per_mol": 0.8}
{"reaction": "CC(Cl)C(OC=N)C(N)=O → C=CC(OC=N)C(N)=O + Cl", "reaction_enthalpy_kcal_per_mol": 18.5, "delta_g_kcal_per_mol": 7.4}
{"reaction": "COC1CCC(Cl)C(C(C)Cl)C1 + Cl → CCC1CC(OC)CCC1Cl + ClCl", "reaction_enthalpy_kcal_per_mol": 31.2, "delta_g_kcal_per_mol": 30.5}
{"reaction": "CCC1C=CCC(OC)C1 + Cl → CCC1CC(OC)CCC1Cl", "reaction_enthalpy_kcal_per_mol": -17.1, "delta_g_kcal_per_mol": -5.5}
{"reaction": "CCC1=CCCC(OC)C1 + Cl → CCC1CC(OC)CCC1Cl", "reaction_enthalpy_kcal_per_mol": -15.3, "delta_g_kcal_per_mol": -3.5}
{"reaction": "CC + COC1CCC(Cl)C(C)C1 → CCC1CC(OC)CCC1Cl + C", "reaction_enthalpy_kcal_per_mol": -2.9, "delta_g_kcal_per_mol": -1.7}
{"reaction": "CCC1(Cl)CC(OC)CCC1Cl + Cl → CCC1CC(OC)CCC1Cl + ClCl", "reaction_enthalpy_kcal_per_mol": 31.5, "delta_g_kcal_per_mol": 30.5}
{"reaction": "CCC1CC(OC)CCC1O + Cl → CCC1CC(OC)CCC1Cl + O", "reaction_enthalpy_kcal_per_mol": -6.9, "delta_g_kcal_per_mol": -6.8}